**Heats of reaction (computed, gas phase, 298.15 K, ±0.7 kcal/mol)**

{"reaction": "3-cyanomethylpyridine, N#CCc1cccnc1 + nitric acid, O[N+](=O)[O-] = N#CCc1cncc([N+](=O)[O-])c1 + water, O", "type": "nitration of the aromatic ring with nitric acid", "delta_h_kcal_per_mol": -26.1}